Reaction enthalpies from bond strengths (calculated, isolated molecules, 298.15 K, bond dissociation enthalpies in kcal/mol, ±0.5 kcal/mol)

CN1CC(CCO)C1 + S (hydrogen sulfide) → OCS + CC1CN(C)C1
Broken: C-C in CN1CC(CCO)C1 87.5, S-H in S (hydrogen sulfide) 90.9
Formed: C-S in OCS 72.8, C-H in CC1CN(C)C1 100.4
ΔH = 178.4 - 173.2 = 5.2 kcal/mol

CC(=O)C(O)C=COC(F)(F)F + O (water) → CC(=O)O (acetic acid) + OCC=COC(F)(F)F
Broken: C-C in CC(=O)C(O)C=COC(F)(F)F 65.1, O-H in O (water) 118.6
Formed: C-O in CC(=O)O (acetic acid) 109.3, C-H in OCC=COC(F)(F)F 78.6
ΔH = 183.7 - 187.9 = -4.2 kcal/mol